## Heats of reaction (calculated, gas phase, 298.15 K, machine-learned potential, ±2 kJ/mol)

reaction,reaction enthalpy (kJ/mol)
Cc1cn[nH]c1N + O[N+](=O)[O-] = Cc1c([N+](=O)[O-])n[nH]c1N + O,-119.0
Cc1cn[nH]c1N + ClCl = Nc1[nH]ncc1CCl + Cl,-121.5
Cc1cn[nH]c1N + ClCl = Cc1c(Cl)n[nH]c1N + Cl,-122.6
COC(=O)c1cc(O)nc(F)n1 + ClCl = COC(=O)c1nc(F)nc(O)c1Cl + Cl,-88.2
COC(=O)c1cc(O)nc(F)n1 + O = CO + O=C(O)c1cc(O)nc(F)n1,12.4
COC(=O)c1cc(O)nc(F)n1 + O[N+](=O)[O-] = COC(=O)c1nc(F)nc(O)c1[N+](=O)[O-] + O,-83.9
CC#CCC(O)C#N + [H][H] = CC=CCC(O)C#N,-160.3
CC#CCC(O)C#N = CC#CCC(=O)C#N + [H][H],90.9
CC#CCC(O)C#N + ClCl = N#CC(O)CC#CCCl + Cl,-98.8
CC#CCC(O)C#N + C = CC#CCCO + CC#N,1.1